One bond to hydrogen stretched or pressed, calculated positions (Å) and forces (eV/Å, ±0.009). Atoms in the order of the SMILES, hydrogens last

molecule                  bond    relaxed length (Å)  length (Å)  force on H, away from its neighbour (eV/Å)  energy above the relaxed shape (eV)
C=C[C@H](OC/C=C/CN)C(F)F  N9–H24  1.011               0.889       7.986                                       0.424

C=C[C@H](OC/C=C/CN)C(F)F

atom x y z Fx Fy Fz
C1 2.009 1.855 2.236 0.028 -0.001 -0.003
C2 0.706 1.801 1.972 -0.032 -0.008 0.002
C3 0.148 1.459 0.618 -0.045 0.001 0.002
O4 1.140 1.082 -0.304 0.009 -0.015 -0.004
C5 1.400 -0.322 -0.310 0.000 0.002 0.005
C6 0.275 -1.092 -0.922 0.003 -0.001 -0.001
C7 -0.368 -2.078 -0.296 -0.001 0.010 -0.037
C8 -1.497 -2.892 -0.868 -0.172 -0.009 0.070
N9 -1.974 -2.542 -2.195 -5.532 0.977 5.309
C10 -0.550 2.654 -0.004 0.025 0.006 0.018
F11 -1.456 3.162 0.873 -0.004 0.003 0.004
F12 -1.239 2.264 -1.103 -0.011 -0.009 -0.020
H13 2.364 2.105 3.224 0.003 0.000 0.006
H14 2.740 1.650 1.467 -0.002 0.002 0.002
H15 -0.024 2.012 2.743 0.008 0.002 -0.007
H16 -0.613 0.676 0.716 0.014 0.011 0.001
H17 2.309 -0.430 -0.899 0.007 0.004 -0.001
H18 1.602 -0.675 0.706 -0.001 0.005 -0.010
H19 -0.011 -0.797 -1.925 0.005 0.001 0.001
H20 -0.064 -2.340 0.714 -0.002 -0.007 0.003
H21 -1.197 -3.942 -0.881 -0.003 -0.001 -0.001
H22 -2.343 -2.839 -0.179 0.044 -0.019 0.008
H23 -2.271 -1.575 -2.219 -0.125 -0.054 0.084
H24 -1.321 -2.626 -2.793 5.787 -0.901 -5.432
H25 0.145 3.440 -0.291 -0.002 0.003 0.001